# Enthalpies of isomers (calculated, isolated molecules, 298.15 K)

## C7H8BrClOS (±0.2 kcal/mol)

{"isomer": "CC#C[C@]1(Br)S[C@H](O)C[C@@H]1Cl", "delta_h_relative_to_the_lowest_isomer_listed_kcal_per_mol": 1.7}
{"isomer": "CC#C[C@]1(Br)S[C@@H](O)C[C@H]1Cl", "delta_h_relative_to_the_lowest_isomer_listed_kcal_per_mol": 1.0}
{"isomer": "CC#C[C@]1(Br)S[C@@H](O)C[C@@H]1Cl", "delta_h_relative_to_the_lowest_isomer_listed_kcal_per_mol": 0.5}
{"isomer": "CC#C[C@]1(Br)S[C@H](O)C[C@H]1Cl", "delta_h_relative_to_the_lowest_isomer_listed_kcal_per_mol": 0.0}

## C15H23NS (±0.7 kcal/mol)

{"isomer": "CS[C@H]1Cc2ccc(N(C)C(C)(C)C)cc2C1", "delta_h_relative_to_the_lowest_isomer_listed_kcal_per_mol": 21.4}
{"isomer": "CC(C)c1ccccc1CS[C@H]1CCCNC1", "delta_h_relative_to_the_lowest_isomer_listed_kcal_per_mol": 15.9}
{"isomer": "CC(C)(C)c1cccc(N[C@]2(C)CCSC2)c1", "delta_h_relative_to_the_lowest_isomer_listed_kcal_per_mol": 10.9}
{"isomer": "C[C@H](c1nccs1)[C@H]1CC[C@@H]2CCCC[C@H]2C1", "delta_h_relative_to_the_lowest_isomer_listed_kcal_per_mol": 0.0}